Enthalpies of isomers (calculated, gas phase, 298.15 K)

**C12H24FNSSi (±0.3 kcal/mol)**

| isomer | relative enthalpy (kcal/mol) |
| --- | --- |
| C[Si](C)(C)[C@H]1C[C@](F)(S)CN[C@H]2CCC[C@@H]12 | 0.0 |
| C[Si](C)(C)[C@H]1C[C@@](F)(S)CN[C@H]2CCC[C@@H]12 | 0.4 |
| C[Si](C)(C)[C@H]1C[C@](F)(S)CN[C@H]2CCC[C@H]12 | 1.4 |
| C[Si](C)(C)[C@H]1C[C@@](F)(S)CN[C@H]2CCC[C@H]12 | 2.3 |

**C5H10FNO2 (±0.4 kcal/mol)**

| isomer | relative enthalpy (kcal/mol) |
| --- | --- |
| CCCOC(=O)[C@H](N)F | 0.0 |
| COC(=O)C[C@H](N)CF | 4.1 |
| NCCOC(=O)CCF | 6.3 |
| NCC(=O)C[C@H](O)CF | 13.3 |

**C16H28N2O5S (±1 kcal/mol)**

| isomer | relative enthalpy (kcal/mol) |
| --- | --- |
| O=S(=O)([C@]12CCCCCO[C@H]1NCCC2)[C@]12CCO[C@H]1COCN2 | 0.0 |
| CCO[C@]1(S(C)(=O)=O)CO[C@@H](C#C[C@]2(NC)CC[C@H](CO)CN2)C1 | 31.6 |
| CO[C@H]1C[C@H]2CCNCS[C@@H]2CC[C@H]1OC[C@H]1C[C@]1(OC)[N+](=O)[O-] | 78.9 |

**C8H14BNO3 (±0.6 kcal/mol)**

| isomer | relative enthalpy (kcal/mol) |
| --- | --- |
| N#CC1(OB(O)O)CCCCCC1 | 0.0 |
| CC(=O)N[C@H]1CCC=C[C@@H]1B(O)O | 8.9 |
| C[C@H]1C[C@H](C=O)[C@H]2CN(B(O)O)[C@H]21 | 21.4 |
| C=C[C@H](N/C=C\CC(C)=O)B(O)O | 48.0 |
| C#C[C@H]1CC[C@@H](O)NC[C@@H]1B(O)O | 60.2 |
| OCC#C[C@H]1CCC[C@H](B(O)O)N1 | 65.1 |